Electron affinities of radicals, calculated (gas phase, 298.15 K, ±2 kJ/mol):

radical: anion, electron affinity (kJ/mol)
[CH2]C(=O)N1CCN(CO)CC1: [CH2-]C(=O)N1CCN(CO)CC1, 171
CC(=O)N1CCN(C[O])CC1: CC(=O)N1CCN(C[O-])CC1, 230
CC(C)(C)[C](O)C(=O)OCC(F)(F)F: CC(C)(C)[C-](O)C(=O)OCC(F)(F)F, 148
CC(C)(C)C([O])C(=O)OCC(F)(F)F: CC(C)(C)C([O-])C(=O)OCC(F)(F)F, 261
O=C([CH]C(F)(F)F)OCc1ccccc1: O=C([CH-]C(F)(F)F)OCc1ccccc1, 275
C=CCC(=O)C=C([O])OC(F)(F)F: C=CCC(=O)C=C([O-])OC(F)(F)F, 349
COS(=O)(=O)c1cccc(C[O])c1: COS(=O)(=O)c1cccc(C[O-])c1, 253